## Isomers, calculated (gas phase, 298.15 K, machine-learned potential, ±0.2 kcal/mol)

### C11H20

isomer: ΔH relative to the lowest isomer listed (kcal/mol)
C[C@@]12CCCCC[C@@H]1CCC2: 0.0
C[C@@]12CCCCC[C@H]1CCC2: 1.6

### C10H15N5O4

NC(=O)CN[C@@H]1CC[C@H](C(=O)c2nnon2)CCO1: 0.0
NC(=O)CN[C@@H]1CC[C@@H](C(=O)c2nnon2)CCO1: 0.7